A distorted molecule, calculated positions (Å), displacements from the relaxed shape (Å), forces (kcal/mol/Å, ±0.2) and work on the way back, half of force times distance (kcal/mol). Atoms in the order of the SMILES, hydrogens last

## O/N=C(\S)Cc1ccc(C(F)(F)F)cc1

atom x y z dx dy dz Fx Fy Fz work
O1 -3.538 -2.451 -1.083 0.061 0.021 -0.012 -26.4 -24.9 -29.3 0.9
N2 -2.734 -2.258 -0.009 -0.009 -0.016 -0.011 25.4 43.4 22.3 0.6
C3 -2.480 -0.984 0.159 0.012 0.011 -0.021 -5.2 -35.4 7.2 0.3
S4 -3.112 0.352 -0.774 0.022 0.011 -0.022 7.6 3.8 6.5 0.0
C5 -1.557 -0.634 1.280 -0.008 -0.006 -0.009 13.3 -7.1 0.6 0.0
C6 -0.258 -0.047 0.755 -0.002 0.004 -0.013 3.6 -24.1 -8.6 0.0
C7 0.590 -0.831 -0.080 0.026 -0.008 -0.021 -11.5 42.9 18.8 0.5
C8 1.772 -0.256 -0.575 0.020 0.052 -0.025 -24.4 -101.3 -18.2 2.7
C9 2.121 0.975 -0.211 -0.010 -0.017 0.006 36.5 65.2 2.9 0.7
C10 3.446 1.538 -0.730 0.016 0.020 0.017 -36.4 -38.2 -14.9 0.8
F11 4.460 0.819 -0.257 -0.017 -0.027 -0.012 11.8 6.9 8.0 0.2
F12 3.595 2.805 -0.456 -0.019 -0.003 0.001 12.0 17.4 6.4 0.1
F13 3.498 1.386 -2.074 -0.006 -0.009 0.006 1.9 6.9 3.0 0.0
C14 1.313 1.747 0.596 -0.014 -0.022 -0.006 -12.4 5.6 9.9 0.0
C15 0.101 1.245 1.084 -0.033 0.002 -0.006 20.2 8.8 -4.5 0.3
H16 -3.680 -3.413 -1.116 0.008 0.015 -0.056 3.2 14.7 2.1 -0.1
H17 -3.834 -0.417 -1.561 0.037 -0.002 0.010 -8.2 -5.8 -9.2 0.2
H18 -1.365 -1.540 1.878 -0.006 -0.004 0.018 -1.8 5.7 -8.1 0.1
H19 -2.019 0.086 1.937 0.015 -0.007 -0.012 -5.7 6.3 4.3 0.1
H20 0.253 -1.819 -0.305 -0.006 0.008 0.018 3.5 -11.7 -7.3 0.1
H21 2.396 -0.923 -1.204 0.013 -0.017 -0.013 -5.7 19.6 8.7 0.3
H22 1.625 2.743 0.847 0.001 -0.033 -0.008 0.6 5.3 2.1 0.1
H23 -0.501 1.872 1.733 -0.005 0.022 0.007 -1.8 -3.8 -2.4 0.0

Sum of the work: 8.0 kcal/mol. Energy above the relaxed shape: 7.9 kcal/mol